Calculated reaction enthalpies from bond strengths (isolated molecules, 298.15 K, bond dissociation enthalpies in kcal/mol, machine-learned potential, ±0.5 kcal/mol)

COc1cccc(S)n1 + F → Fc1cccc(S)n1 + CO; broken C-O in COc1cccc(S)n1 104.8, F-H in F 136.3; formed C-F in Fc1cccc(S)n1 126.5, O-H in CO 104.7; ΔH 241.1 - 231.2 = 9.9 kcal/mol